Distorted molecules: computed positions (pm) and forces (nN, ±0.014); atoms in the order of the SMILES, hydrogens last

NC[C@@H]1C=CCOO1

Energy above the relaxed shape: 156 zJ

atom x y z Fx Fy Fz
N1 19.5 237.9 131.9 -1.551 0.684 -2.541
C2 -27.5 157.8 13.3 0.134 2.725 2.660
C3 62.2 42.0 -11.4 1.328 -1.746 -4.944
C4 14.4 -42.0 -138.5 4.789 9.405 1.309
C5 -35.2 -155.6 -117.7 -2.553 -10.202 0.164
C6 -51.6 -219.2 28.0 -6.406 4.997 -6.098
O7 -48.3 -111.5 116.8 -1.195 -0.767 1.430
O8 77.1 -46.4 96.0 1.071 0.432 0.948
H9 108.0 280.9 111.5 0.337 0.141 -0.222
H10 33.0 181.4 211.6 0.084 -1.390 1.251
H11 -128.0 121.2 33.5 -0.005 0.078 0.138
H12 -36.0 230.7 -70.2 0.462 -1.281 0.388
H13 168.6 75.7 -30.1 -1.680 -0.488 0.340
H14 39.3 6.8 -234.5 -0.904 -0.946 0.747
H15 -57.9 -222.4 -206.1 0.061 1.022 1.924
H16 17.1 -292.6 43.4 3.038 -3.300 1.207
H17 -161.3 -256.6 22.1 2.987 0.636 1.298

C#C[C@@H]1C(=O)OC[C@@H]1c1ccco1

Energy above the relaxed shape: 108 zJ

atom x y z Fx Fy Fz
C1 -51.4 227.8 152.7 5.496 10.570 4.481
C2 -101.4 135.1 106.8 -4.942 -9.765 -3.733
C3 -162.7 8.3 59.0 3.382 2.433 -2.059
C4 -209.8 -72.3 171.9 -0.155 -0.862 2.400
O5 -311.0 -57.5 232.7 -0.709 -0.323 0.247
O6 -116.2 -165.2 205.9 0.516 0.472 -0.482
C7 -2.0 -151.2 118.4 0.834 -3.676 -0.220
C8 -55.6 -85.4 -7.0 0.558 1.576 1.008
C9 52.2 -23.9 -91.0 -2.388 -0.927 1.595
C10 174.0 25.6 -68.8 2.545 -0.346 4.529
C11 225.8 70.5 -191.3 -0.539 0.407 -0.445
C12 130.5 53.3 -283.4 -3.492 -2.492 1.467
O13 19.3 -11.8 -217.6 1.301 1.966 -4.818
H14 -4.8 320.9 188.2 -0.945 -1.939 -0.590
H15 -241.4 35.3 -6.5 -1.357 -0.053 -0.999
H16 36.0 -256.4 96.9 -0.752 2.149 0.535
H17 79.8 -96.6 167.3 -0.776 0.175 -0.093
H18 -111.3 -155.8 -66.9 -0.029 -0.627 -0.335
H19 224.3 25.9 30.2 -0.632 0.163 -1.688
H20 319.1 113.4 -208.3 1.991 0.908 -0.298
H21 117.0 66.4 -388.0 0.091 0.191 -0.502

C[Si](C)(C)/C=C/C=N\c1ccc([N+](=O)[O-])cc1

Energy above the relaxed shape: 69 zJ

atom x y z Fx Fy Fz
C1 -349.0 23.6 256.7 1.423 -0.773 1.071
Si2 -235.0 118.0 143.7 0.626 1.415 1.305
C3 -250.6 57.9 -29.3 -0.764 3.419 -1.859
C4 -271.4 304.4 155.5 2.041 -1.052 1.465
C5 -55.7 92.5 201.2 -1.281 -0.055 0.120
C6 38.0 39.0 121.5 2.336 0.096 2.465
C7 175.9 19.7 176.0 0.964 -1.061 -1.897
N8 278.2 -31.9 113.7 -2.390 -0.315 -0.408
C9 256.4 -81.7 -20.3 1.311 2.947 0.865
C10 210.6 -208.8 -46.4 -0.513 -0.583 4.295
C11 198.3 -255.2 -172.4 0.676 -0.833 -3.617
C12 236.6 -171.1 -277.9 0.025 -0.566 0.086
N13 229.6 -223.3 -417.0 -0.051 3.303 0.482
O14 185.7 -335.1 -431.2 0.097 -0.872 -0.806
O15 261.2 -143.3 -507.3 -0.367 -1.973 1.175
C16 284.6 -42.0 -254.8 -0.275 -0.968 -2.651
C17 295.5 1.8 -126.6 -0.041 0.352 1.876
H18 -451.3 40.6 230.6 -1.120 -0.035 -0.471
H19 -325.3 -84.9 246.4 -0.497 1.127 0.435
H20 -338.9 55.0 363.0 0.175 -0.532 -1.023
H21 -228.0 -44.0 -40.8 0.435 -2.250 -0.318
H22 -183.7 117.8 -96.0 -0.506 -0.858 0.781
H23 -352.4 78.1 -70.0 0.878 -0.465 0.644
H24 -372.3 321.8 129.6 -1.836 0.535 -0.947
H25 -262.9 338.6 261.5 0.374 -0.314 -1.235
H26 -202.8 361.1 90.7 -0.548 -0.085 0.496
H27 -26.8 116.8 305.1 -0.133 -0.082 -0.918
H28 22.1 7.3 21.3 -0.458 -0.145 -1.048
H29 195.6 50.7 278.4 -0.275 0.235 -0.101
H30 186.7 -271.0 41.4 0.080 0.329 -1.029
H31 170.6 -357.8 -193.7 -0.238 0.405 0.029
H32 311.9 18.6 -341.3 -0.057 -0.257 0.619
H33 335.2 100.3 -105.8 -0.093 -0.083 0.115

O=[N+]([O-])c1ccc([C@@H]2O[C@@H]2C2CC2)cc1

Energy above the relaxed shape: 46 zJ

atom x y z Fx Fy Fz
O1 -336.1 191.1 317.4 0.689 1.240 -3.073
N2 -316.1 231.3 199.4 -0.201 -2.802 2.403
O3 -358.4 334.4 153.1 -0.245 1.047 -0.184
C4 -241.0 140.2 108.9 0.610 0.746 0.255
C5 -190.4 22.7 160.7 -0.690 -0.908 -0.253
C6 -124.0 -63.1 71.6 0.939 -0.750 1.321
C7 -97.1 -26.1 -58.9 -1.257 1.543 0.851
C8 -21.5 -111.1 -148.7 2.041 -1.693 -1.930
O9 25.3 -237.6 -98.0 0.063 0.800 -0.526
C10 125.4 -138.1 -130.8 -2.696 -0.397 0.129
C11 200.3 -82.9 -19.5 1.887 0.627 0.845
C12 337.4 -141.9 7.8 0.399 -1.829 -0.366
C13 327.0 -6.5 -53.1 0.500 0.544 -1.566
C14 -145.4 97.9 -104.5 0.565 -1.015 -0.779
C15 -216.4 181.0 -23.9 -1.344 0.149 3.055
H16 -211.2 -6.4 264.2 0.275 0.347 -0.852
H17 -84.0 -159.3 105.8 -0.501 0.709 -0.128
H18 -57.1 -115.2 -253.1 0.131 -0.018 0.949
H19 183.2 -161.8 -218.5 0.117 -0.112 -0.477
H20 145.8 -46.5 66.4 -0.143 -0.163 -0.176
H21 369.8 -228.6 -56.3 -0.621 1.850 1.178
H22 369.8 -148.5 111.0 -0.175 -0.083 -0.239
H23 350.2 81.1 8.1 -0.061 -0.639 -0.510
H24 356.4 0.0 -160.4 -0.634 0.219 1.660
H25 -129.1 127.1 -205.8 0.317 0.148 -0.846
H26 -258.2 275.5 -51.4 0.034 0.444 -0.743